**Geometry and vibrations, calculated (gas phase, Å, at the energy minimum)**

CSc1c[nH]c(S)n1, C4H6N2S2:

14
CSc1c[nH]c(S)n1 C4H6N2S2
N 1.9886 -0.5895 -0.2319
H -0.0326 -3.4413 0.2930
C -2.2493 1.4690 -0.0855
N -0.1409 -0.8031 0.3426
S 1.0888 -3.1462 -0.3705
H -2.5729 0.4378 0.0193
S -0.8417 1.7758 1.0017
H -3.0440 2.1373 0.2368
H -1.9895 1.6811 -1.1193
H 2.1652 1.5514 -0.0156
H 2.9202 -0.8504 -0.4982
C 0.9363 -1.4316 -0.0557
C 1.5399 0.6820 0.0596
C 0.2321 0.5277 0.4238

Vibrational wavenumbers, cm⁻¹: 48, 60, 114, 149, 179, 243, 322, 380, 415, 495, 565, 651, 703, 732, 748, 910, 967, 980, 991, 1001, 1102, 1198, 1217, 1325, 1352, 1456, 1472, 1494, 1506, 1559, 2727, 3054, 3149, 3159, 3290, 3670
Zero-point energy: 62.0 kcal/mol
Entropy at 298.15 K (vibrations below 60 cm^-1 counted as 60): 400.5 J/(mol K)
Rotational constants (GHz): 3.634, 0.770, 0.665

C[Si](C)(C)/C=C/[C@H]1CC[C@H](C(F)(F)F)C1, C11H19F3Si:

34
C[Si](C)(C)/C=C/[C@H]1CC[C@H](C(F)(F)F)C1 C11H19F3Si
H -0.2589 0.5983 -1.7062
H -1.2652 -3.7244 1.3969
H 3.4875 1.4339 -2.0359
C 0.7919 2.2042 -0.7385
H -2.5795 -3.6717 2.5743
C 2.4366 1.2770 -2.2743
H -0.1038 2.8135 -0.6317
C -0.0190 0.0498 0.3296
H -1.8289 -0.6102 -0.4281
H 2.2268 3.4275 -1.8713
C 2.4097 0.9129 -3.7330
H 1.7355 -0.7864 -1.9153
F 2.8465 1.9190 -4.5035
C 0.4818 0.7145 -0.9104
H 2.4764 -0.0025 -0.5294
H -0.2500 -0.1953 3.5654
C -2.1668 -3.1850 1.6892
C 1.6018 2.5458 -1.9887
H -2.8943 -3.2907 0.8830
F 3.1860 -0.1474 -3.9963
H 0.4392 -1.7363 3.0472
C 1.8306 0.1638 -1.3931
F 1.1740 0.6042 -4.1572
H -3.1737 0.5163 2.8226
C -3.3622 -0.5320 2.5879
H 1.3996 2.3405 0.1605
H -0.8269 -1.7020 4.2714
H 0.9229 2.7350 -2.8204
H -3.7691 -1.0096 3.4806
Si -1.7968 -1.3842 2.0250
C -0.4839 -1.2377 3.3454
H 0.6553 0.1073 1.1837
H -4.1292 -0.5671 1.8129
C -1.1940 -0.5810 0.4576

Vibrational wavenumbers, cm⁻¹: 19, 33, 40, 64, 80, 99, 144, 154, 167, 175, 175, 187, 195, 206, 248, 260, 275, 297, 355, 370, 422, 454, 521, 559, 585, 622, 656, 675, 676, 701, 702, 735, 752, 785, 793, 823, 847, 862, 865, 886, 910, 947, 954, 989, 1018, 1020, 1100, 1109, 1116, 1136, 1168, 1202, 1209, 1240, 1273, 1286, 1287, 1289, 1294, 1306, 1312, 1321, 1341, 1344, 1350, 1388, 1426, 1458, 1461, 1462, 1471, 1471, 1479, 1493, 1499, 1514, 1665, 3026, 3026, 3028, 3030, 3041, 3055, 3067, 3088, 3091, 3099, 3108, 3108, 3109, 3110, 3112, 3113, 3114, 3118, 3126
Zero-point energy: 176.3 kcal/mol
Entropy at 298.15 K (vibrations below 60 cm^-1 counted as 60): 573.8 J/(mol K)
Rotational constants (GHz): 1.236, 0.178, 0.171